Calculated electron affinities of radicals (isolated molecules, 298.15 K, ±3 kJ/mol)

radical: anion; electron affinity (kJ/mol)
- COC(=O)c1cc(C(F)(F)F)nc(C[O])n1: COC(=O)c1cc(C(F)(F)F)nc(C[O-])n1; 242.5
- COC(=O)[CH]C(F)F: COC(=O)[CH-]C(F)F; 243.6
- [CH2]C(=O)OCC(=O)Nc1cccc(S)c1: [CH2-]C(=O)OCC(=O)Nc1cccc(S)c1; 260.4
- CC(=O)O[CH]C(=O)Nc1cccc(S)c1: CC(=O)O[CH-]C(=O)Nc1cccc(S)c1; 196.7
- CC(=O)OCC(=O)[N]c1cccc(S)c1: CC(=O)OCC(=O)[N-]c1cccc(S)c1; 305.0
- CC(=O)OCC(=O)Nc1cccc([S])c1: CC(=O)OCC(=O)Nc1cccc([S-])c1; 251.9